## Computed electron affinities of radicals (isolated molecules, 298.15 K, ±0.6 kcal/mol)

radical: anion | electron affinity (kcal/mol)
[CH2]S(=O)(=O)c1ccc(C=[N+]=[N-])cc1: [CH2-]S(=O)(=O)c1ccc(C=[N+]=[N-])cc1 | 55.4